Calculated electron affinities of radicals (isolated molecules, 298.15 K, ±0.8 kcal/mol)

{"radical": "CSC1CCCC2CSC[N]C21N(CCCO)c1ccc(S)cc1", "anion": "CSC1CCCC2CSC[N-]C21N(CCCO)c1ccc(S)cc1", "electron_affinity_kcal_per_mol": 49.7}
{"radical": "CSC1CCCC2CSCNC21N(CCC[O])c1ccc(S)cc1", "anion": "CSC1CCCC2CSCNC21N(CCC[O-])c1ccc(S)cc1", "electron_affinity_kcal_per_mol": 55.2}
{"radical": "CSC1CCCC2CSCNC21N(CCCO)c1ccc([S])cc1", "anion": "CSC1CCCC2CSCNC21N(CCCO)c1ccc([S-])cc1", "electron_affinity_kcal_per_mol": 53.8}